Computed conformers (isolated molecules, atoms numbered as in the SMILES, hydrogens last, from a machine-learned potential, ±0.4 kJ/mol)

NC(=O)C[C@@H](CC=O)Oc1ccccc1

conformer  shape                                                                                                                    ΔE (kJ/mol)
1          H16-N1-C2-O3 -6°; N1-C2-C4-C5 -105°; C2-C4-C5-C6 66°; C4-C5-C6-C7 59°; C5-C6-C7-O8 -87°; hydrogen bond N1-H···O8 2.23 Å  0.00
2          H16-N1-C2-O3 -11°; N1-C2-C4-C5 -79°; C2-C4-C5-C6 -53°; C4-C5-C6-C7 -75°; C5-C6-C7-O8 -10°                                4.39
3          H16-N1-C2-O3 -171°; N1-C2-C4-C5 37°; C2-C4-C5-C6 168°; C4-C5-C6-C7 -81°; C5-C6-C7-O8 -8°                                 7.91
4          H16-N1-C2-O3 6°; N1-C2-C4-C5 -180°; C2-C4-C5-C6 73°; C4-C5-C6-C7 -169°; C5-C6-C7-O8 12°                                  9.55

NC(=O)C[C@@H](CC=O)c1ccc(F)cc1

conformer  shape                                                                                       ΔE (kJ/mol)
1          H16-N1-C2-O3 -169°; N1-C2-C4-C5 -118°; C2-C4-C5-C6 -68°; C4-C5-C6-C7 -70°; C5-C6-C7-O8 -4°  0.00
2          H16-N1-C2-O3 -3°; N1-C2-C4-C5 -115°; C2-C4-C5-C6 50°; C4-C5-C6-C7 55°; C5-C6-C7-O8 -16°     3.55
3          H16-N1-C2-O3 170°; N1-C2-C4-C5 -172°; C2-C4-C5-C6 67°; C4-C5-C6-C7 -167°; C5-C6-C7-O8 9°    5.04
4          H16-N1-C2-O3 -11°; N1-C2-C4-C5 -154°; C2-C4-C5-C6 77°; C4-C5-C6-C7 -57°; C5-C6-C7-O8 105°   5.15
5          H16-N1-C2-O3 -175°; N1-C2-C4-C5 148°; C2-C4-C5-C6 172°; C4-C5-C6-C7 -69°; C5-C6-C7-O8 -1°   5.32

NC(=O)C[C@@H](CC=O)c1ccc([N+](=O)[O-])cc1

conformer  shape                                                                                     ΔE (kJ/mol)
1          H18-N1-C2-O3 -177°; N1-C2-C4-C5 -162°; C2-C4-C5-C6 62°; C4-C5-C6-C7 55°; C5-C6-C7-O8 -5°  0.00
2          H18-N1-C2-O3 171°; N1-C2-C4-C5 -171°; C2-C4-C5-C6 67°; C4-C5-C6-C7 -169°; C5-C6-C7-O8 6°  0.12
3          H18-N1-C2-O3 -5°; N1-C2-C4-C5 152°; C2-C4-C5-C6 172°; C4-C5-C6-C7 -69°; C5-C6-C7-O8 -1°   0.52
4          H18-N1-C2-O3 -8°; N1-C2-C4-C5 156°; C2-C4-C5-C6 172°; C4-C5-C6-C7 -69°; C5-C6-C7-O8 -1°   0.54
5          H18-N1-C2-O3 5°; N1-C2-C4-C5 131°; C2-C4-C5-C6 172°; C4-C5-C6-C7 -170°; C5-C6-C7-O8 7°    1.36

NC(=O)C[C@@H](CC=O)c1ccco1

conformer  shape                                                                                                                      ΔE (kJ/mol)
1          H14-N1-C2-O3 -162°; N1-C2-C4-C5 -107°; C2-C4-C5-C6 62°; C4-C5-C6-C7 60°; C5-C6-C7-O8 -84°; hydrogen bond N1-H···O8 2.16 Å  0.00
2          H14-N1-C2-O3 12°; N1-C2-C4-C5 98°; C2-C4-C5-C6 177°; C4-C5-C6-C7 -166°; C5-C6-C7-O8 10°                                    5.32
3          H14-N1-C2-O3 9°; N1-C2-C4-C5 -168°; C2-C4-C5-C6 66°; C4-C5-C6-C7 -166°; C5-C6-C7-O8 8°                                     5.83
4          H14-N1-C2-O3 -178°; N1-C2-C4-C5 149°; C2-C4-C5-C6 171°; C4-C5-C6-C7 -69°; C5-C6-C7-O8 -2°                                  6.49
5          H14-N1-C2-O3 4°; N1-C2-C4-C5 138°; C2-C4-C5-C6 169°; C4-C5-C6-C7 -67°; C5-C6-C7-O8 117°                                    7.96